Conformers of COB(O)[C@]1(/N=N/[C@@H]2CCC[C@@H](/N=C\c3nnns3)C2)C[C@@H]1S (computed, gas phase, atoms numbered as in the SMILES, hydrogens last, ±0.4 kJ/mol)

conformer	shape	energy above the lowest (kJ/mol)
1	C1-O2-B3-O4 -4°; O2-B3-O4-H27 -178°; O2-B3-C5-N6 174°; B3-C5-N6-N7 5°; N6-N7-C8-C9 -122°; N7 on C8 equatorial; N13 on C12 axial; hydrogen bond O4-H···N7 1.88 Å	0.0
2	C1-O2-B3-O4 -5°; O2-B3-O4-H27 -172°; O2-B3-C5-N6 161°; B3-C5-N6-N7 10°; N6-N7-C8-C9 -127°; N7 on C8 equatorial; N13 on C12 axial; hydrogen bond O4-H···N7 1.90 Å	1.3
3	C1-O2-B3-O4 -4°; O2-B3-O4-H27 0°; O2-B3-C5-N6 -72°; B3-C5-N6-N7 -11°; N6-N7-C8-C9 -118°; N7 on C8 equatorial; N13 on C12 axial	25.3
4	C1-O2-B3-O4 -1°; O2-B3-O4-H27 -4°; O2-B3-C5-N6 -49°; B3-C5-N6-N7 -180°; N6-N7-C8-C9 -125°; N7 on C8 equatorial; N13 on C12 axial	27.1